Geometry (calculated, isolated molecules, Å, at the energy minimum)

32
C12H15F3OSi
C -1.4955 1.8552 -3.2996
H 0.8220 0.3917 -0.5757
H 2.9349 -1.6030 1.5114
O 0.0525 -0.9331 1.0530
H 0.2869 -0.9114 4.8552
C -1.1908 0.4616 -1.3292
C -2.0058 1.0023 -2.3313
F 0.7024 4.3269 -3.7475
C 0.4341 3.1264 -4.2859
H 2.6571 -0.0440 2.2908
H -0.6955 -3.5607 2.6187
H 3.0171 -1.4668 3.2684
C -1.8080 -0.4251 -0.3465
C 2.4896 -1.1175 2.3800
H -1.8661 -1.6667 1.3431
H 0.7911 -3.7237 3.5442
Si 0.6824 -1.4997 2.4936
H -2.8634 -0.6219 -0.4805
C 0.6832 1.6552 -2.2938
C -0.1467 2.1837 -3.2789
H -3.0568 0.7462 -2.3502
H -1.2077 -0.8026 3.9311
H -0.0008 0.4768 3.8037
H 0.8307 -3.8608 1.7859
C 0.3703 -3.3281 2.6184
F -0.3866 3.3388 -5.3191
C -1.2508 -1.0348 0.7100
C -0.1361 -0.6008 3.8986
C 0.1712 0.8016 -1.3300
H 1.7341 1.9086 -2.2854
F 1.5912 2.6690 -4.7851
H -2.1400 2.2566 -4.0672

Structure: C[Si](C)(C)O/C=C\c1ccc(C(F)(F)F)cc1